Reaction thermochemistry, calculated (isolated molecules, 298.15 K, ±2 to 5 kJ/mol):

| reaction | type | reaction enthalpy (kJ/mol) |
| --- | --- | --- |
| COc1cocc1[N+](=O)[O-] + chlorine (ClCl) = O=[N+]([O-])c1cocc1OCCl + hydrogen chloride (Cl) | chlorination of a saturated carbon | -124 |
| O=C(O)c1nccc(S)n1 + nitric acid (O[N+](=O)[O-]) = O=C(O)c1nc(S)cc([N+](=O)[O-])n1 + water (O) | nitration of the aromatic ring with nitric acid | -102 |
| CN(C)c1ccnc(C(=O)O)n1 + nitric acid (O[N+](=O)[O-]) = CN(C)c1cc([N+](=O)[O-])nc(C(=O)O)n1 + water (O) | nitration of the aromatic ring with nitric acid | -113 |
| CNS(=O)(=O)CC#N + water (O) = CNS(=O)(=O)CC(N)=O | addition of water to the C≡N bond | -94 |
| CC(C)(C)CSSCCF + hydrogen ([H][H]) = CC(C)(C)CS + FCCS | cleavage of the disulfide with hydrogen | -21 |
| CC(C)C1CC(F)CCC1O + methane (C) = CC1CC(F)CCC1O + propane (CCC) | exchange of groups with methane | 10 |
| C=CCCC(C=C)C=O + 1,3-butadiene (C=CC=C) = C=CC(C=O)CCC1CC=CCC1 | Diels-Alder reaction with 1,3-butadiene | -162 |
| CC1CC(Cc2ccccc2)CO1 + chlorine (ClCl) = CC1CC(Cc2cccc(Cl)c2)CO1 + hydrogen chloride (Cl) | chlorination of the aromatic ring | -124 |
| O=C(OCc1ccccc1)C(O)Br + methane (C) = CC(O)Br + O=COCc1ccccc1 | exchange of groups with methane | 24 |
| Oc1cc(F)n[nH]1 + nitric acid (O[N+](=O)[O-]) = O=[N+]([O-])c1c(F)n[nH]c1O + water (O) | nitration of the aromatic ring with nitric acid | -127 |
| COC(O)(n1cnnn1)C1(CC(=O)n2ccnn2)CCCN1 + water (O) = COC(O)(n1cnnn1)C1(CC(O)(O)n2ccnn2)CCCN1 | hydration of the carbonyl group | 9 |